Enthalpies of homolysis of O=Cc1nc[nH]n1, calculated (isolated molecules, 298.15 K, from a machine-learned potential, ±0.4 kcal/mol):

bond: radicals formed; enthalpy of homolysis (kcal/mol)
- C-H: O=[C]c1nc[nH]n1 + [H]; 91.9
- C-C: [CH]=O + [c]1nc[nH]n1; 101.7
- N-H: O=CC1=N[N]C=N1 + [H]; 110.8
- C-H: O=Cc1n[c][nH]n1 + [H]; 118.5